## Calculated geometry (gas phase, Å, at the energy minimum)

11
C3H3N3O2
H 2.1224 0.2413 -1.4626
O -1.9882 1.6848 0.4474
O -2.4072 -0.1207 1.5938
C 1.3364 -0.0853 -0.8078
N 0.2641 0.7061 -0.5047
N -1.7321 0.5458 0.8387
H 1.7605 -2.1298 -0.0997
N -0.0334 -1.2033 0.5976
C -0.5069 -0.0199 0.3327
C 1.1341 -1.2567 -0.1193
H 0.0503 1.6375 -0.8162

Structure: O=[N+]([O-])c1ncc[nH]1